One bond to hydrogen stretched or pressed, calculated positions (Å) and forces (eV/Å, ±0.009). Atoms in the order of the SMILES, hydrogens last

| molecule | bond | relaxed length (Å) | length (Å) | force on H, away from its neighbour (eV/Å) | energy above the relaxed shape (eV) |
| --- | --- | --- | --- | --- | --- |
| CC(=O)O/C=C/c1ccco1 | C5–H15 | 1.078 | 0.948 | 6.821 | 0.388 |
| OO[C@@H]1CCC[C@H]1c1ccccc1 | C4–H17 | 1.088 | 1.304 | -4.010 | 0.534 |
| CN(C)CC(=N)OCS | C3–H14 | 1.099 | 1.210 | -2.430 | 0.149 |
| CC(=O)C[C@@H](CN)C[SiH3] | C1–H12 | 1.089 | 1.199 | -2.658 | 0.160 |

CC(=O)O/C=C/c1ccco1

| atom | x (Å) | y (Å) | z (Å) | Fx (eV/Å) | Fy (eV/Å) | Fz (eV/Å) |
| --- | --- | --- | --- | --- | --- | --- |
| C1 | 1.827 | 3.295 | 1.959 | 0.014 | -0.008 | 0.004 |
| C2 | 1.331 | 2.547 | 0.762 | -0.008 | -0.014 | 0.051 |
| O3 | 1.384 | 2.919 | -0.377 | -0.026 | -0.044 | -0.050 |
| O4 | 0.796 | 1.353 | 1.144 | 0.040 | 0.039 | 0.147 |
| C5 | 0.292 | 0.547 | 0.147 | -0.468 | -2.408 | 6.103 |
| C6 | -0.238 | -0.629 | 0.482 | -0.019 | -0.045 | 0.081 |
| C7 | -0.801 | -1.550 | -0.475 | 0.026 | 0.031 | 0.042 |
| C8 | -1.387 | -2.770 | -0.324 | -0.029 | -0.031 | -0.001 |
| C9 | -1.761 | -3.204 | -1.635 | 0.002 | 0.012 | -0.014 |
| C10 | -1.372 | -2.218 | -2.479 | -0.007 | -0.035 | 0.027 |
| O11 | -0.784 | -1.201 | -1.792 | 0.007 | 0.022 | -0.004 |
| H12 | 2.248 | 4.241 | 1.642 | 0.002 | 0.003 | -0.005 |
| H13 | 1.006 | 3.461 | 2.653 | -0.010 | -0.003 | 0.004 |
| H14 | 2.580 | 2.701 | 2.474 | -0.003 | 0.001 | 0.001 |
| H15 | 0.359 | 0.889 | -0.735 | 0.467 | 2.455 | -6.347 |
| H16 | -0.265 | -0.931 | 1.520 | -0.005 | -0.004 | -0.017 |
| H17 | -1.535 | -3.288 | 0.608 | 0.006 | 0.010 | -0.012 |
| H18 | -2.253 | -4.120 | -1.909 | 0.015 | 0.011 | 0.006 |
| H19 | -1.434 | -2.090 | -3.543 | -0.002 | 0.007 | -0.017 |

OO[C@@H]1CCC[C@H]1c1ccccc1

| atom | x (Å) | y (Å) | z (Å) | Fx (eV/Å) | Fy (eV/Å) | Fz (eV/Å) |
| --- | --- | --- | --- | --- | --- | --- |
| O1 | -2.758 | -0.753 | -2.432 | 0.013 | 0.018 | -0.015 |
| O2 | -1.338 | -0.704 | -2.128 | -0.005 | -0.045 | 0.000 |
| C3 | -1.188 | 0.163 | -1.003 | -0.171 | -0.007 | -0.153 |
| C4 | -1.501 | 1.615 | -1.359 | -2.473 | 0.227 | -2.346 |
| C5 | -0.158 | 2.186 | -1.807 | -0.091 | 0.048 | -0.129 |
| C6 | 0.804 | 1.566 | -0.798 | -0.050 | -0.019 | 0.022 |
| C7 | 0.326 | 0.106 | -0.686 | 0.013 | 0.020 | -0.022 |
| C8 | 0.667 | -0.574 | 0.609 | -0.006 | -0.001 | 0.035 |
| C9 | 0.150 | -0.108 | 1.821 | 0.001 | -0.006 | -0.003 |
| C10 | 0.465 | -0.736 | 3.020 | -0.036 | 0.023 | 0.005 |
| C11 | 1.308 | -1.843 | 3.028 | 0.016 | -0.017 | 0.018 |
| C12 | 1.829 | -2.316 | 1.830 | 0.023 | -0.017 | 0.004 |
| C13 | 1.510 | -1.684 | 0.632 | 0.000 | -0.004 | -0.044 |
| H14 | -2.944 | -1.669 | -2.199 | 0.005 | -0.048 | 0.015 |
| H15 | -1.804 | -0.220 | -0.188 | -0.001 | 0.017 | -0.003 |
| H16 | -1.837 | 2.135 | -0.458 | -0.132 | 0.010 | -0.143 |
| H17 | -2.454 | 1.689 | -2.246 | 2.905 | -0.222 | 2.756 |
| H18 | -0.133 | 3.274 | -1.814 | -0.014 | -0.013 | 0.000 |
| H19 | 0.077 | 1.835 | -2.813 | 0.012 | 0.002 | 0.002 |
| H20 | 1.853 | 1.628 | -1.083 | 0.000 | 0.004 | -0.011 |
| H21 | 0.693 | 2.063 | 0.168 | 0.008 | 0.004 | 0.017 |
| H22 | 0.780 | -0.463 | -1.502 | -0.010 | 0.003 | -0.004 |
| H23 | -0.509 | 0.752 | 1.828 | 0.008 | -0.006 | 0.002 |
| H24 | 0.052 | -0.363 | 3.947 | 0.013 | -0.005 | -0.016 |
| H25 | 1.553 | -2.334 | 3.959 | -0.005 | 0.011 | -0.011 |
| H26 | 2.484 | -3.176 | 1.826 | -0.013 | 0.014 | 0.001 |
| H27 | 1.915 | -2.058 | -0.300 | -0.008 | 0.005 | 0.022 |

CN(C)CC(=N)OCS

| atom | x (Å) | y (Å) | z (Å) | Fx (eV/Å) | Fy (eV/Å) | Fz (eV/Å) |
| --- | --- | --- | --- | --- | --- | --- |
| C1 | 0.098 | 0.707 | -2.775 | 0.026 | 0.024 | 0.002 |
| N2 | 0.070 | -0.041 | -1.531 | -0.244 | -0.047 | -0.017 |
| C3 | -1.063 | -0.955 | -1.519 | -1.712 | 1.153 | -0.231 |
| C4 | 0.019 | 0.850 | -0.391 | 0.025 | -0.005 | 0.045 |
| C5 | 0.475 | 0.164 | 0.873 | -0.003 | -0.003 | -0.008 |
| N6 | 1.142 | -0.908 | 0.965 | -0.001 | 0.000 | -0.009 |
| O7 | 0.090 | 0.871 | 1.954 | -0.004 | -0.006 | -0.022 |
| C8 | 0.481 | 0.331 | 3.210 | 0.003 | 0.009 | 0.027 |
| S9 | -0.530 | -1.051 | 3.766 | 0.007 | -0.003 | 0.001 |
| H10 | 0.968 | 1.362 | -2.792 | 0.002 | -0.007 | 0.002 |
| H11 | 0.172 | 0.015 | -3.611 | -0.003 | -0.023 | -0.019 |
| H12 | -0.805 | 1.320 | -2.916 | -0.004 | -0.010 | 0.019 |
| H13 | -1.083 | -1.511 | -0.584 | -0.096 | 0.058 | 0.019 |
| H14 | -2.114 | -0.367 | -1.638 | 2.100 | -1.198 | 0.247 |
| H15 | -0.968 | -1.662 | -2.340 | -0.089 | 0.058 | -0.034 |
| H16 | -0.984 | 1.266 | -0.218 | -0.017 | -0.008 | -0.022 |
| H17 | 0.688 | 1.694 | -0.565 | 0.015 | 0.009 | -0.006 |
| H18 | 1.328 | -1.237 | 0.019 | -0.003 | 0.002 | 0.014 |
| H19 | 0.334 | 1.132 | 3.927 | -0.002 | 0.000 | -0.002 |
| H20 | 1.523 | 0.028 | 3.173 | 0.000 | -0.004 | -0.005 |
| H21 | 0.067 | -1.954 | 2.981 | 0.002 | 0.000 | -0.005 |

CC(=O)C[C@@H](CN)C[SiH3]

| atom | x (Å) | y (Å) | z (Å) | Fx (eV/Å) | Fy (eV/Å) | Fz (eV/Å) |
| --- | --- | --- | --- | --- | --- | --- |
| C1 | 2.445 | 1.873 | 0.594 | 1.432 | -1.854 | 0.122 |
| C2 | 1.176 | 1.476 | -0.105 | 0.050 | -0.108 | -0.025 |
| O3 | 0.857 | 1.945 | -1.178 | 0.028 | 0.007 | 0.043 |
| C4 | 0.279 | 0.494 | 0.623 | 0.003 | -0.007 | 0.019 |
| C5 | -0.463 | -0.454 | -0.313 | 0.004 | 0.009 | 0.014 |
| C6 | 0.472 | -1.565 | -0.783 | 0.002 | -0.006 | -0.003 |
| N7 | 1.741 | -1.024 | -1.266 | 0.007 | -0.003 | -0.029 |
| C8 | -1.698 | -1.069 | 0.355 | -0.010 | 0.002 | -0.006 |
| Si9 | -3.156 | 0.088 | 0.562 | -0.001 | 0.013 | -0.010 |
| H10 | 2.945 | 2.667 | 0.045 | 0.045 | -0.089 | 0.011 |
| H11 | 2.230 | 2.200 | 1.612 | 0.047 | -0.082 | 0.013 |
| H12 | 3.156 | 0.910 | 0.664 | -1.589 | 2.125 | -0.165 |
| H13 | 0.865 | -0.072 | 1.352 | -0.009 | 0.012 | -0.012 |
| H14 | -0.431 | 1.104 | 1.191 | -0.005 | 0.000 | -0.003 |
| H15 | -0.772 | 0.127 | -1.187 | 0.005 | 0.004 | -0.006 |
| H16 | -0.058 | -2.173 | -1.525 | 0.003 | -0.005 | 0.002 |
| H17 | 0.692 | -2.215 | 0.069 | -0.003 | 0.004 | -0.002 |
| H18 | 1.587 | -0.438 | -2.077 | 0.006 | -0.011 | 0.017 |
| H19 | 2.359 | -1.772 | -1.550 | -0.019 | 0.011 | 0.003 |
| H20 | -2.054 | -1.913 | -0.246 | -0.002 | -0.008 | -0.002 |
| H21 | -1.424 | -1.488 | 1.328 | 0.005 | -0.005 | 0.011 |
| H22 | -3.600 | 0.571 | -0.762 | 0.004 | -0.005 | 0.007 |
| H23 | -4.274 | -0.623 | 1.213 | 0.000 | -0.001 | -0.001 |
| H24 | -2.810 | 1.262 | 1.390 | -0.001 | -0.002 | 0.004 |